Calculated conformers (isolated molecules, atoms numbered as in the SMILES, hydrogens last, ±0.4 kJ/mol):

**O=C(S)CCCl**

conformer,shape,energy above the lowest (kJ/mol)
1,O1-C2-S3-H7 0°; O1-C2-C4-C5 0°; C2-C4-C5-Cl6 -180°,0.0
2,O1-C2-S3-H7 -3°; O1-C2-C4-C5 -38°; C2-C4-C5-Cl6 -71°,0.4
3,O1-C2-S3-H7 180°; O1-C2-C4-C5 0°; C2-C4-C5-Cl6 180°,3.2
4,O1-C2-S3-H7 0°; O1-C2-C4-C5 130°; C2-C4-C5-Cl6 -62°,5.1
5,O1-C2-S3-H7 179°; O1-C2-C4-C5 -21°; C2-C4-C5-Cl6 -73°,5.8

**CP(C)CC(=O)/C=C(/O)CO**

conformer,shape,energy above the lowest (kJ/mol)
1,C1-P2-C4-C5 -55°; P2-C4-C5-O6 84°; C4-C5-C7-C8 -180°; C7-C8-O9-H21 -180°; C7-C8-C10-O11 176°; hydrogen bond O9-H···O11 1.87 Å,0.0
2,C1-P2-C4-C5 -169°; P2-C4-C5-O6 103°; C4-C5-C7-C8 -179°; C7-C8-O9-H21 180°; C7-C8-C10-O11 176°; hydrogen bond O9-H···O11 1.85 Å,1.7
3,C1-P2-C4-C5 -70°; P2-C4-C5-O6 102°; C4-C5-C7-C8 -178°; C7-C8-O9-H21 -179°; C7-C8-C10-O11 175°; hydrogen bond O9-H···O11 1.87 Å,1.7
4,C1-P2-C4-C5 68°; P2-C4-C5-O6 -108°; C4-C5-C7-C8 -171°; C7-C8-O9-H21 -2°; C7-C8-C10-O11 -61°; hydrogen bond O11-H···O6 1.89 Å,5.1

**COC(=O)c1ccc2ccc(Br)cc2n1**

conformer,shape,energy above the lowest (kJ/mol)
1,C1-O2-C3-O4 0°; O2-C3-C5-C6 -180°,0.0
2,C1-O2-C3-O4 0°; O2-C3-C5-C6 -1°,6.3
3,C1-O2-C3-O4 167°; O2-C3-C5-C6 148°,30.8

**O=[N+]([O-])[C@@H]1SCCCC[C@@H]1/N=N/c1ccc2c(c1)CCCO2**

conformer,shape,energy above the lowest (kJ/mol)
1,O1-N2-C4-S5 -102°; C9-C10-N11-N12 114°; N11-N12-C13-C14 0°,0.0
2,O1-N2-C4-S5 -160°; C9-C10-N11-N12 101°; N11-N12-C13-C14 172°,4.9
3,O1-N2-C4-S5 26°; C9-C10-N11-N12 109°; N11-N12-C13-C14 -1°,5.2
4,O1-N2-C4-S5 65°; C9-C10-N11-N12 97°; N11-N12-C13-C14 0°,7.5
5,O1-N2-C4-S5 -129°; C9-C10-N11-N12 115°; N11-N12-C13-C14 -4°,7.7

**COC[C@@H]1CC[C@H](S)C1=O**

conformer,shape,energy above the lowest (kJ/mol)
1,C1-O2-C3-C4 -179°; O2-C3-C4-C5 -65°; C6-C7-S8-H22 -165°,0.0
2,C1-O2-C3-C4 174°; O2-C3-C4-C5 56°; C6-C7-S8-H22 -76°,0.1
3,C1-O2-C3-C4 175°; O2-C3-C4-C5 53°; C6-C7-S8-H22 -146°,1.6
4,C1-O2-C3-C4 174°; O2-C3-C4-C5 53°; C6-C7-S8-H22 -161°,2.2
5,C1-O2-C3-C4 179°; O2-C3-C4-C5 -67°; C6-C7-S8-H22 -150°,4.2

**FCC[P@@H]c1ccco1**

conformer,shape,energy above the lowest (kJ/mol)
1,F1-C2-C3-P4 179°; C2-C3-P4-C5 74°; C3-P4-C5-C6 -130°,0.0
2,F1-C2-C3-P4 -62°; C2-C3-P4-C5 -55°; C3-P4-C5-C6 -113°,1.9
3,F1-C2-C3-P4 62°; C2-C3-P4-C5 -175°; C3-P4-C5-C6 -127°,2.1
4,F1-C2-C3-P4 178°; C2-C3-P4-C5 -56°; C3-P4-C5-C6 101°,2.4
5,F1-C2-C3-P4 -178°; C2-C3-P4-C5 -170°; C3-P4-C5-C6 -129°,2.8